Reaction enthalpies from bond strengths (calculated, isolated molecules, 298.15 K, bond dissociation enthalpies in kJ/mol, from a machine-learned potential, ±2 kJ/mol)

CSN1CCCC1=O + hydrogen chloride, Cl -> CSN1C(=O)CCC1Cl + hydrogen, [H][H]
Broken: C-H in CSN1CCCC1=O 393, Cl-H in hydrogen chloride, Cl 431
Formed: C-Cl in CSN1C(=O)CCC1Cl 344, H-H in hydrogen, [H][H] 435
ΔH = 824 - 779 = 45 kJ/mol

N#CN1CC(F)CC1=O + water, O -> N#CO + O=C1CC(F)CN1
Broken: C-N in N#CN1CC(F)CC1=O 485, O-H in water, O 496
Formed: C-O in N#CO 492, N-H in O=C1CC(F)CN1 454
ΔH = 981 - 946 = 35 kJ/mol

NCC1CC(=O)N(F)C1 + hydrogen sulfide, S -> NCC1CC(=O)N(S)C1 + hydrogen fluoride, F
Broken: N-F in NCC1CC(=O)N(F)C1 295, S-H in hydrogen sulfide, S 380
Formed: N-S in NCC1CC(=O)N(S)C1 292, F-H in hydrogen fluoride, F 570
ΔH = 675 - 862 = -187 kJ/mol